Distorted molecules, calculated positions (Å) and forces (eV/Å, ±0.009). Atoms in the order of the SMILES, hydrogens last

C=C(C)c1cc(-c2cccs2)no1:

Energy above the relaxed shape: 1.696 eV

{"atoms": ["C", "C", "C", "C", "C", "C", "C", "C", "C", "C", "S", "N", "O", "H", "H", "H", "H", "H", "H", "H", "H", "H"],
 "positions": [[-1.315, -0.482, 3.719], [-1.32, -0.652, 2.415], [-2.239, -1.786, 1.936], [-0.484, -0.102, 1.491], [-0.325, -0.325, 0.099], [0.814, 0.664, -0.255], [1.305, 0.916, -1.536], [0.906, 0.334, -2.747], [1.765, 0.853, -3.882], [2.582, 1.773, -3.479], [2.582, 2.073, -1.82], [1.169, 1.375, 0.724], [0.484, 0.811, 1.932], [-1.939, -0.978, 4.449], [-0.61, 0.34, 4.054], [-2.914, -1.329, 1.182], [-2.871, -2.192, 2.657], [-1.649, -2.592, 1.39], [-0.842, -0.918, -0.548], [0.192, -0.4, -2.825], [1.605, 0.498, -4.926], [3.318, 2.304, -4.062]],
 "forces": [[1.988, 2.965, 1.675], [-3.316, -4.315, 1.473], [1.309, 0.993, -3.382], [3.937, 2.002, -4.603], [3.072, 3.75, 3.69], [-4.105, -2.917, 0.725], [0.705, 0.036, -3.715], [3.58, 2.718, -0.114], [-4.502, -3.715, -0.332], [2.738, 2.281, 0.317], [-0.388, -0.057, 1.093], [0.278, -0.129, 3.618], [-0.717, 0.246, -2.026], [0.034, -0.073, -0.301], [-0.991, -1.146, 0.201], [0.257, -0.45, 0.13], [-0.606, -0.628, 1.506], [-0.74, 0.915, 0.81], [-1.271, -1.475, -1.43], [-1.494, -1.461, -0.243], [0.308, 0.434, 1.034], [-0.076, 0.026, -0.127]]}

Bond to hydrogen, length, relaxed length, force on H away from its neighbour:
C1–H14 1.081 1.079 -0.189
C1–H15 1.134 1.080 -1.388
C3–H16 1.110 1.091 -0.430
C3–H17 1.041 1.087 1.656
C3–H18 1.138 1.090 -1.420
C5–H19 1.019 1.074 2.412
C8–H20 1.027 1.079 2.101
C9–H21 1.114 1.077 -1.151
C10–H22 1.079 1.076 0.030

COC[C@@H]1C[C@@H]2CCC[C@H]1C2:

Energy above the relaxed shape: 1.006 eV

{"atoms": ["C", "O", "C", "C", "C", "C", "C", "C", "C", "C", "C", "H", "H", "H", "H", "H", "H", "H", "H", "H", "H", "H", "H", "H", "H", "H", "H", "H", "H"],
 "positions": [[2.003, -3.089, -0.96], [1.736, -1.711, -1.051], [1.297, -1.187, 0.185], [1.053, 0.294, 0.026], [0.583, 0.996, 1.328], [-0.564, 1.935, 0.895], [-1.932, 1.264, 1.049], [-1.949, -0.117, 0.392], [-1.28, -0.124, -0.988], [0.011, 0.697, -1.033], [-0.291, 2.132, -0.599], [2.425, -3.528, -2.234], [1.109, -3.648, -0.666], [2.794, -3.29, -0.231], [0.388, -1.71, 0.505], [2.062, -1.362, 0.955], [2.004, 0.736, -0.282], [1.4, 1.56, 1.774], [0.246, 0.277, 2.079], [-0.55, 2.873, 1.452], [-2.687, 1.907, 0.591], [-2.191, 1.17, 2.106], [-1.431, -0.82, 1.047], [-2.973, -0.483, 0.311], [-1.083, -1.152, -1.3], [-1.967, 0.3, -1.725], [0.438, 0.637, -2.034], [-1.137, 2.574, -1.127], [0.583, 2.77, -0.756]],
 "forces": [[1.063, -0.868, -3.385], [0.143, -0.323, -0.288], [0.0, -0.069, 0.107], [-0.008, 0.009, -0.003], [0.007, -0.02, 0.021], [-0.01, 0.023, -0.032], [0.008, 0.004, 0.031], [0.034, -0.016, -0.003], [-0.011, 0.001, 0.026], [0.016, 0.009, -0.038], [0.0, -0.003, 0.016], [-1.359, 1.381, 4.135], [0.036, -0.072, -0.288], [0.129, -0.063, -0.266], [-0.011, 0.005, 0.003], [-0.009, 0.012, 0.001], [0.003, 0.003, -0.006], [0.001, 0.0, -0.002], [0.004, 0.002, -0.002], [0.001, -0.016, -0.006], [-0.004, 0.0, -0.004], [-0.003, -0.002, -0.004], [-0.016, 0.013, -0.013], [-0.008, -0.001, -0.002], [-0.001, -0.007, -0.002], [-0.001, 0.001, -0.005], [-0.007, -0.001, 0.011], [0.002, -0.002, -0.004], [-0.003, 0.0, 0.002]]}

Bond to hydrogen, length, relaxed length, force on H away from its neighbour:
C1–H12 1.412 1.086 -4.566
C1–H13 1.095 1.095 -0.070
C1–H14 1.094 1.094 -0.072
C3–H15 1.096 1.096 0.008
C3–H16 1.099 1.099 -0.007
C4–H17 1.093 1.093 0.006
C5–H18 1.088 1.088 0.000
C5–H19 1.093 1.093 -0.004
C6–H20 1.091 1.091 -0.017
C7–H21 1.092 1.092 0.004
C7–H22 1.092 1.092 -0.003
C8–H23 1.092 1.092 -0.024
C8–H24 1.090 1.090 0.008
C9–H25 1.092 1.092 0.007
C9–H26 1.093 1.093 0.004
C10–H27 1.090 1.090 -0.013
C11–H28 1.091 1.091 0.000
C11–H29 1.093 1.093 -0.003